Bond dissociation enthalpies of C#CCCN=CC=C (computed, isolated molecules, 298.15 K, ±0.5 kcal/mol):

bond	radicals formed	bond dissociation enthalpy (kcal/mol)
C-C	[C]#C + [CH2]CN=CC=C	125.9
C-C	C#C[CH2] + [CH2]N=CC=C	62.0
C-N	C#CC[CH2] + C=CC=[N]	77.9
C-C	[CH]=NCCC#C + vinyl radical ([CH]=C)	104.9
C-H	[C]#CCCN=CC=C + hydrogen atom ([H])	133.1
C-H	C#C[CH]CN=CC=C + hydrogen atom ([H])	90.2
C-H	C#CC[CH]N=CC=C + hydrogen atom ([H])	81.4
C-H	C#CCCN=[C]C=C + hydrogen atom ([H])	98.8
C-H	C#CCCN=C[C]=C + hydrogen atom ([H])	105.5
C-H	[CH]=CC=NCCC#C + hydrogen atom ([H])	111.8